## Enthalpies of isomers, computed (isolated molecules, 298.15 K)

### C6H10O4S (±0.9 kJ/mol)

isomer: ΔH relative to the lowest isomer listed (kJ/mol)
CC(=O)[C@H](C[S@@](C)=O)C(=O)O: 0
CC(=O)[C@H](C[S@](C)=O)C(=O)O: 0

### C13H17ClSi (±1 kJ/mol)

C=C(/C=C/c1ccc(Cl)cc1)[Si](C)(C)C: 0
C=C(/C=C\c1ccc(Cl)cc1)[Si](C)(C)C: 18

### C7H15BO2 (±0.8 kJ/mol)

C/C(=C\C(C)(C)C)B(O)O: 0
C/C(=C/C(C)(C)C)B(O)O: 2

### C10H8BrFO (±2 kJ/mol)

O=C(/C=C/c1ccc(F)cc1)CBr: 0
O=C(/C=C/Br)Cc1ccc(F)cc1: 16

### C15H18FN5S3 (±1.4 kJ/mol)

CSc1nsc(N)c1CC[C@H]1CN[C@@]2(Cc3cc(F)ncn3)S[C@@H]12: 0
CSc1nsc(N)c1CC[C@H]1CN[C@]2(Cc3cc(F)ncn3)S[C@H]12: 2

### C15H26F3NO2S2 (±1.4 kJ/mol)

CS[C@]1(C(F)(F)F)CC[C@@H]2C[C@H](C(C)C)[C@H]2C[C@@H](S(N)(=O)=O)C1: 0
CS[C@]1(C(F)(F)F)CC[C@@H]2C[C@H](C(C)C)[C@H]2C[C@H](S(N)(=O)=O)C1: 13
CS[C@]1(C(F)(F)F)CC[C@H]2C[C@H](C(C)C)[C@H]2C[C@@H](S(N)(=O)=O)C1: 15
CS[C@]1(C(F)(F)F)CC[C@H]2C[C@@H](C(C)C)[C@H]2C[C@H](S(N)(=O)=O)C1: 27

### C12H13F3 (±1 kJ/mol)

CC(C)/C=C/c1cccc(C(F)(F)F)c1: 0
CC(C)/C=C\c1cccc(C(F)(F)F)c1: 8

### C12H21N3O4 (±1.2 kJ/mol)

CO[C@H]1CCN(/C=N/OC(C)=O)[C@]2(OC)NCC[C@H]12: 0
CO[C@H]1CCN(/C=N/OC(C)=O)[C@@]2(OC)NCC[C@H]12: 8
CO[C@H]1CCN(/C=N/OC(C)=O)[C@@]2(OC)NCC[C@@H]12: 9
CO[C@H]1CCN(/C=N/OC(C)=O)[C@]2(OC)NCC[C@@H]12: 27